Conformers, computed (gas phase, atoms numbered as in the SMILES, hydrogens last, from a machine-learned potential, ±0.004 eV):

**NC(=O)[C@H](C(=O)c1nnn[nH]1)[C@H]1CC[C@@H](C(N)=O)[C@@H]1F**

conformer: shape | energy above the lowest (eV)
- 1: H21-N1-C2-O3 179°; N1-C2-C4-C5 -145°; C2-C4-C5-O6 -116°; C4-C5-C7-N8 13°; C2-C4-C12-C13 -171°; hydrogen bond N1-H···O18 2.11 Å | 0.000
- 2: H21-N1-C2-O3 -175°; N1-C2-C4-C5 -84°; C2-C4-C5-O6 -17°; C4-C5-C7-N8 -16°; C2-C4-C12-C13 -54°; hydrogen bond N17-H···O3 1.94 Å | 0.110
- 3: H21-N1-C2-O3 11°; N1-C2-C4-C5 40°; C2-C4-C5-O6 -20°; C4-C5-C7-N8 -5°; C2-C4-C12-C13 -44°; hydrogen bond N1-H···O6 2.02 Å | 0.128
- 4: H21-N1-C2-O3 179°; N1-C2-C4-C5 160°; C2-C4-C5-O6 117°; C4-C5-C7-N8 -14°; C2-C4-C12-C13 160° | 0.145
- 5: H21-N1-C2-O3 -162°; N1-C2-C4-C5 -151°; C2-C4-C5-O6 -117°; C4-C5-C7-N8 10°; C2-C4-C12-C13 57° | 0.166

**Nc1cn(C(=O)O[C@H]2CCC[C@H]2NC(=O)CF)nn1**

- 1: H20-N1-C2-C3 39°; C3-N4-C5-O6 -1°; N4-C5-O7-C8 166°; C5-O7-C8-C9 162°; C11-C12-N13-C14 -163° | 0.000
- 2: H20-N1-C2-C3 167°; C3-N4-C5-O6 -3°; N4-C5-O7-C8 174°; C5-O7-C8-C9 155°; C11-C12-N13-C14 -166° | 0.005
- 3: H20-N1-C2-C3 166°; C3-N4-C5-O6 1°; N4-C5-O7-C8 -178°; C5-O7-C8-C9 78°; C11-C12-N13-C14 -72° | 0.100
- 4: H20-N1-C2-C3 -37°; C3-N4-C5-O6 -1°; N4-C5-O7-C8 177°; C5-O7-C8-C9 164°; C11-C12-N13-C14 -74° | 0.101

**Nc1cn(C(=O)O[C@H]2CCC[C@@H]2NC(=O)CF)nn1**

- 1: H20-N1-C2-C3 -38°; C3-N4-C5-O6 0°; N4-C5-O7-C8 -178°; C5-O7-C8-C9 174°; C11-C12-N13-C14 -67° | 0.000
- 2: H20-N1-C2-C3 165°; C3-N4-C5-O6 -1°; N4-C5-O7-C8 -178°; C5-O7-C8-C9 175°; C11-C12-N13-C14 -67° | 0.002
- 3: H20-N1-C2-C3 37°; C3-N4-C5-O6 1°; N4-C5-O7-C8 -177°; C5-O7-C8-C9 156°; C11-C12-N13-C14 75°; hydrogen bond N13-H···O6 2.19 Å | 0.031
- 4: H20-N1-C2-C3 -36°; C3-N4-C5-O6 4°; N4-C5-O7-C8 -176°; C5-O7-C8-C9 155°; C11-C12-N13-C14 74°; hydrogen bond N13-H···O6 2.17 Å | 0.032
- 5: H20-N1-C2-C3 -38°; C3-N4-C5-O6 3°; N4-C5-O7-C8 176°; C5-O7-C8-C9 154°; C11-C12-N13-C14 151° | 0.044

**CC(=O)Nc1ncc2c(n1)CO[C@H]1[C@H](S)CO[C@@H](F)[C@]21C(C)=O**

- 1: C1-C2-N4-C5 1°; C2-N4-C5-N6 -178°; C13-C14-S15-H33 65°; C18-C20-C21-C22 -91°; O12 on C13 equatorial; S15 on C14 equatorial; F19 on C18 equatorial; C21 on C20 axial; C8 on C20 equatorial | 0.000
- 2: C1-C2-N4-C5 0°; C2-N4-C5-N6 180°; C13-C14-S15-H33 -170°; C18-C20-C21-C22 -95°; O12 on C13 equatorial; S15 on C14 equatorial; F19 on C18 equatorial; C21 on C20 axial; C8 on C20 equatorial | 0.049
- 3: C1-C2-N4-C5 1°; C2-N4-C5-N6 179°; C13-C14-S15-H33 64°; C18-C20-C21-C22 -93° | 0.050
- 4: C1-C2-N4-C5 1°; C2-N4-C5-N6 1°; C13-C14-S15-H33 -67°; C18-C20-C21-C22 25°; O12 on C13 equatorial; S15 on C14 equatorial; F19 on C18 equatorial; C21 on C20 axial; C8 on C20 equatorial | 0.073
- 5: C1-C2-N4-C5 0°; C2-N4-C5-N6 178°; C13-C14-S15-H33 -68°; C18-C20-C21-C22 24°; O12 on C13 equatorial; S15 on C14 equatorial; F19 on C18 equatorial; C21 on C20 axial; C8 on C20 equatorial | 0.075